Weakest bonds, calculated (gas phase, 298.15 K, ±0.5 kcal/mol)

{"molecule": "OCC=COO", "weakest_bond": "O-O", "bond_dissociation_enthalpy_kcal_per_mol": 20.3}
{"molecule": "CC(=O)OOC(=O)CCO", "weakest_bond": "O-O", "bond_dissociation_enthalpy_kcal_per_mol": 37.3}
{"molecule": "O=[N+]([O-])Nc1cccc(CS)c1", "weakest_bond": "N-N", "bond_dissociation_enthalpy_kcal_per_mol": 34.6}
{"molecule": "CC(=O)OOC(=O)C[Si](C)(C)C", "weakest_bond": "O-O", "bond_dissociation_enthalpy_kcal_per_mol": 35.8}
{"molecule": "Cc1ccc(CC(=O)OO)cc1", "weakest_bond": "O-O", "bond_dissociation_enthalpy_kcal_per_mol": 45.8}
{"molecule": "O=CN1CCN([N+](=O)[O-])CC1", "weakest_bond": "N-N", "bond_dissociation_enthalpy_kcal_per_mol": 47.2}
{"molecule": "COOC(=O)CCO", "weakest_bond": "O-O", "bond_dissociation_enthalpy_kcal_per_mol": 38.1}
{"molecule": "COC(=O)CC(O)COO", "weakest_bond": "O-O", "bond_dissociation_enthalpy_kcal_per_mol": 43.7}
{"molecule": "O=[N+]([O-])Oc1ccc(CO)cc1", "weakest_bond": "N-O", "bond_dissociation_enthalpy_kcal_per_mol": 17.2}